**Calculated bond dissociation enthalpy by substituent (isolated molecules, 298.15 K, machine-learned potential, ±0.02 eV)**

substituent      molecule                         product                                  bond dissociation enthalpy (eV)
vinyl            C=Cc1ccc2ccc(C=C)nc2c1           C=Cc1[c]c2nc(C=C)ccc2cc1 + [H]           4.996
hydroxy          C=Cc1ccc2ccc(O)nc2c1             C=Cc1[c]c2nc(O)ccc2cc1 + [H]             4.989
methoxy          C=Cc1ccc2ccc(OC)nc2c1            C=Cc1[c]c2nc(OC)ccc2cc1 + [H]            4.984
methoxycarbonyl  C=Cc1ccc2ccc(C(=O)OC)nc2c1       C=Cc1[c]c2nc(C(=O)OC)ccc2cc1 + [H]       5.006
aminomethyl      C=Cc1ccc2ccc(CN)nc2c1            C=Cc1[c]c2nc(CN)ccc2cc1 + [H]            4.992
ethyl            C=Cc1ccc2ccc(CC)nc2c1            C=Cc1[c]c2nc(CC)ccc2cc1 + [H]            4.995
phenyl           C=Cc1ccc2ccc(-c3ccccc3)nc2c1     C=Cc1[c]c2nc(-c3ccccc3)ccc2cc1 + [H]     4.979
amino            C=Cc1ccc2ccc(N)nc2c1             C=Cc1[c]c2nc(N)ccc2cc1 + [H]             4.986
cyano            C=Cc1ccc2ccc(C#N)nc2c1           C=Cc1[c]c2nc(C#N)ccc2cc1 + [H]           5.019
isopropyl        C=Cc1ccc2ccc(C(C)C)nc2c1         C=Cc1[c]c2nc(C(C)C)ccc2cc1 + [H]         4.993
H                C=Cc1ccc2cccnc2c1                C=Cc1[c]c2ncccc2cc1 + [H]                4.998
dimethylamino    C=Cc1ccc2ccc(N(C)C)nc2c1         C=Cc1[c]c2nc(N(C)C)ccc2cc1 + [H]         4.984
bromo            C=Cc1ccc2ccc(Br)nc2c1            C=Cc1[c]c2nc(Br)ccc2cc1 + [H]            5.008
methyl           C=Cc1ccc2ccc(C)nc2c1             C=Cc1[c]c2nc(C)ccc2cc1 + [H]             4.995
acetoxy          C=Cc1ccc2ccc(OC(C)=O)nc2c1       C=Cc1[c]c2nc(OC(C)=O)ccc2cc1 + [H]       5.004
carbamoyl        C=Cc1ccc2ccc(C(N)=O)nc2c1        C=Cc1[c]c2nc(C(N)=O)ccc2cc1 + [H]        4.992
acetyl           C=Cc1ccc2ccc(C(C)=O)nc2c1        C=Cc1[c]c2nc(C(C)=O)ccc2cc1 + [H]        4.998
chloro           C=Cc1ccc2ccc(Cl)nc2c1            C=Cc1[c]c2nc(Cl)ccc2cc1 + [H]            5.006
carboxy          C=Cc1ccc2ccc(C(=O)O)nc2c1        C=Cc1[c]c2nc(C(=O)O)ccc2cc1 + [H]        5.002
tert-butyl       C=Cc1ccc2ccc(C(C)(C)C)nc2c1      C=Cc1[c]c2nc(C(C)(C)C)ccc2cc1 + [H]      4.992
acetamido        C=Cc1ccc2ccc(NC(C)=O)nc2c1       C=Cc1[c]c2nc(NC(C)=O)ccc2cc1 + [H]       4.992
mercapto         C=Cc1ccc2ccc(S)nc2c1             C=Cc1[c]c2nc(S)ccc2cc1 + [H]             4.999
fluoro           C=Cc1ccc2ccc(F)nc2c1             C=Cc1[c]c2nc(F)ccc2cc1 + [H]             5.003
ethynyl          C#Cc1ccc2ccc(C=C)cc2n1           C#Cc1ccc2ccc(C=C)[c]c2n1 + [H]           5.006
formyl           C=Cc1ccc2ccc(C=O)nc2c1           C=Cc1[c]c2nc(C=O)ccc2cc1 + [H]           5.005
nitro            C=Cc1ccc2ccc([N+](=O)[O-])nc2c1  C=Cc1[c]c2nc([N+](=O)[O-])ccc2cc1 + [H]  5.026
cyclopropyl      C=Cc1ccc2ccc(C3CC3)nc2c1         C=Cc1[c]c2nc(C3CC3)ccc2cc1 + [H]         4.992
trifluoromethyl  C=Cc1ccc2ccc(C(F)(F)F)nc2c1      C=Cc1[c]c2nc(C(F)(F)F)ccc2cc1 + [H]      5.014
methylthio       C=Cc1ccc2ccc(SC)nc2c1            C=Cc1[c]c2nc(SC)ccc2cc1 + [H]            4.986
methylsulfonyl   C=Cc1ccc2ccc(S(C)(=O)=O)nc2c1    C=Cc1[c]c2nc(S(C)(=O)=O)ccc2cc1 + [H]    5.006
hydroxymethyl    C=Cc1ccc2ccc(CO)nc2c1            C=Cc1[c]c2nc(CO)ccc2cc1 + [H]            4.993

substituent      molecule                  product                           bond dissociation enthalpy (eV)
hydroxy          CCOC(=O)C(N)O             CCOC(=O)[CH]O + [NH2]             3.282
isopropyl        CCOC(=O)C(N)C(C)C         CCOC(=O)[CH]C(C)C + [NH2]         3.494
vinyl            C=CC(N)C(=O)OCC           C=C[CH]C(=O)OCC + [NH2]           3.001
acetyl           CCOC(=O)C(N)C(C)=O        CCOC(=O)[CH]C(C)=O + [NH2]        3.412
phenyl           CCOC(=O)C(N)c1ccccc1      CCOC(=O)[CH]c1ccccc1 + [NH2]      3.050
dimethylamino    CCOC(=O)C(N)N(C)C         CCOC(=O)[CH]N(C)C + [NH2]         3.065
aminomethyl      CCOC(=O)C(N)CN            CCOC(=O)[CH]CN + [NH2]            3.588
trifluoromethyl  CCOC(=O)C(N)C(F)(F)F      CCOC(=O)[CH]C(F)(F)F + [NH2]      3.722
methyl           CCOC(=O)C(C)N             C[CH]C(=O)OCC + [NH2]             3.462
carboxy          CCOC(=O)C(N)C(=O)O        CCOC(=O)[CH]C(=O)O + [NH2]        3.441
chloro           CCOC(=O)C(N)Cl            CCOC(=O)[CH]Cl + [NH2]            3.637
nitro            CCOC(=O)C(N)[N+](=O)[O-]  CCOC(=O)[CH][N+](=O)[O-] + [NH2]  3.923
methylsulfonyl   CCOC(=O)C(N)S(C)(=O)=O    CCOC(=O)[CH]S(C)(=O)=O + [NH2]    3.785
cyclopropyl      CCOC(=O)C(N)C1CC1         CCOC(=O)[CH]C1CC1 + [NH2]         3.335
ethynyl          C#CC(N)C(=O)OCC           C#C[CH]C(=O)OCC + [NH2]           3.062
formyl           CCOC(=O)C(N)C=O           CCOC(=O)[CH]C=O + [NH2]           3.376
methoxy          CCOC(=O)C(N)OC            CCOC(=O)[CH]OC + [NH2]            3.451
acetamido        CCOC(=O)C(N)NC(C)=O       CCOC(=O)[CH]NC(C)=O + [NH2]       3.073
ethyl            CCOC(=O)C(N)CC            CC[CH]C(=O)OCC + [NH2]            3.494
mercapto         CCOC(=O)C(N)S             CCOC(=O)[CH]S + [NH2]             3.149
acetoxy          CCOC(=O)C(N)OC(C)=O       CCOC(=O)[CH]OC(C)=O + [NH2]       3.637
fluoro           CCOC(=O)C(N)F             CCOC(=O)[CH]F + [NH2]             3.851
cyano            CCOC(=O)C(N)C#N           CCOC(=O)[CH]C#N + [NH2]           3.275
benzyl           CCOC(=O)C(N)Cc1ccccc1     CCOC(=O)[CH]Cc1ccccc1 + [NH2]     3.528
tert-butyl       CCOC(=O)C(N)C(C)(C)C      CCOC(=O)[CH]C(C)(C)C + [NH2]      3.499
methoxycarbonyl  CCOC(=O)C(N)C(=O)OC       CCOC(=O)[CH]C(=O)OC + [NH2]       3.570
carbamoyl        CCOC(=O)C(N)C(N)=O        CCOC(=O)[CH]C(N)=O + [NH2]        3.416
amino            CCOC(=O)C(N)N             CCOC(=O)[CH]N + [NH2]             3.005
methylthio       CCOC(=O)C(N)SC            CCOC(=O)[CH]SC + [NH2]            3.228
bromo            CCOC(=O)C(N)Br            CCOC(=O)[CH]Br + [NH2]            3.723
hydroxymethyl    CCOC(=O)C(N)CO            CCOC(=O)[CH]CO + [NH2]            3.581
H                CCOC(=O)CN                [CH2]C(=O)OCC + [NH2]             3.576

substituent       molecule                     product                              bond dissociation enthalpy (eV)
isopropenyl       C=C(C)c1ccc(C(N)=O)s1        C=C(C)c1c[c]c(C(N)=O)s1 + [H]        4.962
methoxycarbonyl   COC(=O)c1ccc(C(N)=O)s1       COC(=O)c1c[c]c(C(N)=O)s1 + [H]       4.976
acetoxy           CC(=O)Oc1ccc(C(N)=O)s1       CC(=O)Oc1c[c]c(C(N)=O)s1 + [H]       4.948
formyl            NC(=O)c1ccc(C=O)s1           NC(=O)c1[c]cc(C=O)s1 + [H]           4.993
hydroxy           NC(=O)c1ccc(O)s1             NC(=O)c1[c]cc(O)s1 + [H]             4.950
methyl            Cc1ccc(C(N)=O)s1             Cc1c[c]c(C(N)=O)s1 + [H]             4.952
hydroxymethyl     NC(=O)c1ccc(CO)s1            NC(=O)c1[c]cc(CO)s1 + [H]            4.982
H                 NC(=O)c1cccs1                NC(=O)c1[c]ccs1 + [H]                4.963
ethynyl           C#Cc1ccc(C(N)=O)s1           C#Cc1c[c]c(C(N)=O)s1 + [H]           4.972
trifluoromethoxy  NC(=O)c1ccc(OC(F)(F)F)s1     NC(=O)c1[c]cc(OC(F)(F)F)s1 + [H]     4.949
nitro             NC(=O)c1ccc([N+](=O)[O-])s1  NC(=O)c1[c]cc([N+](=O)[O-])s1 + [H]  4.984
tert-butyl        CC(C)(C)c1ccc(C(N)=O)s1      CC(C)(C)c1c[c]c(C(N)=O)s1 + [H]      4.947
amino             NC(=O)c1ccc(N)s1             NC(=O)c1[c]cc(N)s1 + [H]             4.944